Bond lengths and angles (calculated, isolated molecules, atoms numbered as in the SMILES, hydrogens last)

**Cc1ccc(/C=C/[C@H]2C[C@@H]2OC(F)(F)F)cc1**

bond: length (Å)
- C1-C2: 1.502
- C2:C3: 1.392
- C3:C4: 1.390
- C4:C5: 1.396
- C5-C6: 1.467
- C6=C7: 1.338
- C7-C8: 1.479
- C8-C9: 1.509
- C9-C10: 1.485
- C10-O11: 1.415
- O11-C12: 1.342
- C12-F13: 1.320
- C12-F14: 1.337
- C12-F15: 1.337
- C5:C16: 1.399
- C16:C17: 1.386
- C17:C2: 1.397
- C10-C8: 1.503

angle: value (degrees)
- C1-C2-C3: 121.2
- C1-C2-C17: 120.8
- C3-C2-C17: 117.9
- C2-C3-C4: 120.9
- C3-C4-C5: 121.2
- C4-C5-C6: 119.1
- C4-C5-C16: 117.9
- C6-C5-C16: 123.0
- C5-C6-C7: 126.2
- C6-C7-C8: 124.7
- C7-C8-C9: 122.4
- C7-C8-C10: 118.8
- C9-C8-C10: 59.1
- C8-C9-C10: 60.3

**Cc1ccc(/C=C\[C@H]2C[C@H]2OC(F)(F)F)cc1**

bond: length (Å)
- C1-C2: 1.502
- C2:C3: 1.394
- C3:C4: 1.389
- C4:C5: 1.397
- C5-C6: 1.472
- C6=C7: 1.340
- C7-C8: 1.474
- C8-C9: 1.518
- C9-C10: 1.480
- C10-O11: 1.416
- O11-C12: 1.342
- C12-F13: 1.335
- C12-F14: 1.320
- C12-F15: 1.339
- C5:C16: 1.398
- C16:C17: 1.389
- C17:C2: 1.394
- C10-C8: 1.507

angle: value (degrees)
- C1-C2-C3: 121.1
- C1-C2-C17: 120.9
- C3-C2-C17: 118.0
- C2-C3-C4: 121.0
- C3-C4-C5: 121.0
- C4-C5-C6: 119.8
- C4-C5-C16: 118.0
- C6-C5-C16: 122.2
- C5-C6-C7: 126.8
- C6-C7-C8: 125.9
- C7-C8-C9: 118.1
- C7-C8-C10: 120.6
- C9-C8-C10: 58.6
- C8-C9-C10: 60.3

**CC(=O)[C@]1(Br)CCC[C@@H](N)[C@H]1C**

bond: length (Å)
- C1-C2: 1.508
- C2=O3: 1.210
- C2-C4: 1.539
- C4-Br5: 1.983
- C4-C6: 1.521
- C6-C7: 1.530
- C7-C8: 1.525
- C8-C9: 1.527
- C9-N10: 1.460
- C9-C11: 1.543
- C11-C12: 1.525
- C11-C4: 1.534

angle: value (degrees)
- C1-C2-O3: 121.3
- C1-C2-C4: 118.4
- O3-C2-C4: 120.2
- C2-C4-Br5: 101.4
- C2-C4-C6: 111.8
- C2-C4-C11: 112.1
- Br5-C4-C6: 107.9
- Br5-C4-C11: 110.4
- C6-C4-C11: 112.6
- C4-C6-C7: 111.0
- C6-C7-C8: 112.0
- C7-C8-C9: 111.1
- C8-C9-N10: 115.0
- C8-C9-C11: 111.3

**CC(=O)[C@]1(Br)CCC[C@@H](N)[C@@H]1C**

bond: length (Å)
- C1-C2: 1.508
- C2=O3: 1.211
- C2-C4: 1.533
- C4-Br5: 1.985
- C4-C6: 1.530
- C6-C7: 1.525
- C7-C8: 1.520
- C8-C9: 1.521
- C9-N10: 1.459
- C9-C11: 1.550
- C11-C12: 1.526
- C11-C4: 1.539

angle: value (degrees)
- C1-C2-O3: 120.6
- C1-C2-C4: 119.5
- O3-C2-C4: 119.9
- C2-C4-Br5: 106.9
- C2-C4-C6: 109.3
- C2-C4-C11: 114.7
- Br5-C4-C6: 106.2
- Br5-C4-C11: 108.1
- C6-C4-C11: 111.2
- C4-C6-C7: 110.8
- C6-C7-C8: 110.2
- C7-C8-C9: 112.0
- C8-C9-N10: 107.9
- C8-C9-C11: 111.7

**CC[C@H]1C(=O)N[C@@H]1C(F)F**

bond: length (Å)
- C1-C2: 1.522
- C2-C3: 1.515
- C3-C4: 1.539
- C4=O5: 1.199
- C4-N6: 1.376
- N6-C7: 1.458
- C7-C8: 1.502
- C8-F9: 1.360
- C8-F10: 1.357
- C7-C3: 1.551

angle: value (degrees)
- C1-C2-C3: 112.2
- C2-C3-C4: 115.7
- C2-C3-C7: 117.2
- C4-C3-C7: 85.2
- C3-C4-O5: 135.7
- C3-C4-N6: 91.5
- O5-C4-N6: 132.8
- C4-N6-C7: 95.1
- N6-C7-C8: 113.0
- N6-C7-C3: 87.9
- C8-C7-C3: 116.1
- C7-C8-F9: 109.8
- C7-C8-F10: 109.4
- F9-C8-F10: 107.3

**C=Cc1[nH]c2c(c1C(=O)Nc1ncno1)CC[C@H]2C=C**

bond: length (Å)
- C1=C2: 1.339
- C2-C3: 1.450
- C3:N4: 1.371
- N4:C5: 1.364
- C5:C6: 1.360
- C6:C7: 1.429
- C7-C8: 1.467
- C8=O9: 1.210
- C8-N10: 1.398
- N10-C11: 1.364
- C11:N12: 1.303
- N12:C13: 1.368
- C13:N14: 1.300
- N14:O15: 1.417
- C6-C16: 1.504
- C16-C17: 1.553
- C17-C18: 1.557
- C18-C19: 1.496
- C19=C20: 1.332
- C7:C3: 1.399
- O15:C11: 1.325
- C18-C5: 1.494

angle: value (degrees)
- C1-C2-C3: 124.9
- C2-C3-N4: 122.8
- C2-C3-C7: 129.7
- N4-C3-C7: 107.5
- C3-N4-C5: 109.4
- N4-C5-C6: 109.3
- N4-C5-C18: 135.3
- C6-C5-C18: 115.3
- C5-C6-C7: 107.1
- C5-C6-C16: 110.0
- C7-C6-C16: 142.7
- C6-C7-C8: 128.9
- C6-C7-C3: 106.7
- C8-C7-C3: 124.4